**Bond dissociation enthalpies, computed (gas phase, 298.15 K, some bonds left out, ±0.5 kcal/mol)**

O=C(O)C1COCC(F)C1:

bond	radicals formed	bond dissociation enthalpy (kcal/mol)
C-O	O=[C]C1COCC(F)C1 + [OH]	109.6
C-C	O=[C]O + FC1C[CH]COC1	92.0
C-F	O=C(O)C1C[CH]COC1 + [F]	114.7
O-H	[O]C(=O)C1COCC(F)C1 + [H]	110.1
C-H	O=C(O)[C]1COCC(F)C1 + [H]	92.9
C-H	O=C(O)C1[CH]OCC(F)C1 + [H]	96.6
C-H	O=C(O)C1COC[C](F)C1 + [H]	100.2
C-H	O=C(O)C1[CH]C(F)COC1 + [H]	101.0

O=C(O)C1COCN1:

bond	radicals formed	bond dissociation enthalpy (kcal/mol)
C-O	O=[C]C1COCN1 + [OH]	110.6
C-C	O=[C]O + [CH]1COCN1	88.3
O-H	[O]C(=O)C1COCN1 + [H]	111.2
C-H	O=C(O)[C]1COCN1 + [H]	82.9
C-H	O=C(O)C1[CH]OCN1 + [H]	94.5
C-H	O=C(O)C1CO[CH]N1 + [H]	94.7
N-H	O=C(O)C1COC[N]1 + [H]	95.5

O=C(O)C1COCOC1CNC1(C=Nc2ncsn2)CCCC1:

bond	radicals formed	bond dissociation enthalpy (kcal/mol)
C-O	O=[C]C1COCOC1CNC1(C=Nc2ncsn2)CCCC1 + [OH]	110.5
C-C	O=[C]O + [CH]1COCOC1CNC1(C=Nc2ncsn2)CCCC1	95.8
C-C	O=C(O)C1[CH]OCOC1 + [CH2]NC1(C=Nc2ncsn2)CCCC1	82.9
C-N	[CH2]C1OCOCC1C(=O)O + [NH]C1(C=Nc2ncsn2)CCCC1	85.2
C-N	[NH]CC1OCOCC1C(=O)O + C(=Nc1ncsn1)[C]1CCCC1	66.2
C-C	O=C(O)C1COCOC1CN[C]1CCCC1 + [CH]=Nc1ncsn1	88.3
C-N	[N]=CC1(NCC2OCOCC2C(=O)O)CCCC1 + [c]1ncsn1	93.6
O-H	[O]C(=O)C1COCOC1CNC1(C=Nc2ncsn2)CCCC1 + [H]	111.4
C-H	O=C(O)[C]1COCOC1CNC1(C=Nc2ncsn2)CCCC1 + [H]	94.8
C-H	O=C(O)C1[CH]OCOC1CNC1(C=Nc2ncsn2)CCCC1 + [H]	95.9
C-H	O=C(O)C1COCO[C]1CNC1(C=Nc2ncsn2)CCCC1 + [H]	98.0
C-H	O=C(O)C1COCOC1[CH]NC1(C=Nc2ncsn2)CCCC1 + [H]	88.4
N-H	O=C(O)C1COCOC1C[N]C1(C=Nc2ncsn2)CCCC1 + [H]	96.6
C-H	O=C(O)C1COCOC1CNC1([C]=Nc2ncsn2)CCCC1 + [H]	100.9
C-H	O=C(O)C1COCOC1CNC1(C=Nc2n[c]sn2)CCCC1 + [H]	115.4
C-H	O=C(O)C1COCOC1CNC1(C=Nc2ncsn2)[CH]CCC1 + [H]	98.3
C-H	O=C(O)C1COCOC1CNC1(C=Nc2ncsn2)C[CH]CC1 + [H]	92.8